Computed geometry (isolated molecules, Å, at the energy minimum)

COc1ccc(CC(=C=O)OC(C)=O)cc1, C12H12O4:

28
C12H12O4
C 0.416 2.747 -3.242
C -0.569 2.813 -2.121
O 2.319 -2.202 2.284
H -1.014 -2.077 -0.836
H -2.602 -0.363 -0.899
O -2.990 3.523 0.466
C -1.871 1.616 -0.647
C 0.589 -2.259 0.573
C -0.999 -0.421 0.515
C -2.197 0.262 -0.101
C -2.387 2.730 -0.142
O -1.039 3.819 -1.642
H 2.066 -4.216 1.857
H -0.685 1.094 2.007
H 1.037 1.862 -3.157
H 1.275 -0.030 3.021
H -0.132 2.701 -4.182
C 0.762 -0.465 2.176
C -0.521 -1.621 0.012
H 0.931 -3.191 0.153
H 3.672 -3.678 2.395
H 1.021 3.648 -3.237
C -0.336 0.150 1.606
H 3.130 -3.326 0.740
O -0.932 1.605 -1.679
C 1.231 -1.677 1.659
C 2.815 -3.426 1.780
H -2.988 0.382 0.641

Rotational constants (GHz): 1.017, 0.252, 0.230

COc1ccc(CC(=C=O)[Si](C)(C)C)cc1, C13H18O2Si:

34
C13H18O2Si
H -2.491 -0.012 -0.939
H 0.949 5.009 -3.144
C -0.197 1.745 0.796
H 2.754 -1.841 1.726
Si 0.554 -2.192 0.653
C 1.038 -1.460 -0.994
C -1.515 -0.254 1.591
C -2.092 -2.600 1.100
H -2.579 -0.190 1.825
C 0.857 4.446 -2.222
H -0.976 -0.024 2.512
H 0.933 3.409 0.052
C 0.587 -4.055 0.552
H 1.578 -4.399 0.251
C -1.752 0.747 -0.717
C -1.154 0.774 0.548
H -1.856 1.639 -2.673
C -1.398 1.657 -1.694
H 2.043 -1.786 -1.268
C -0.423 2.624 -1.431
H 1.028 -0.370 -0.967
H 0.349 -4.513 1.513
H -0.128 -4.426 -0.183
H 1.485 -1.992 2.946
C 1.724 -1.571 1.969
O -2.884 -3.455 1.047
H 0.280 1.787 1.768
C 0.180 2.671 -0.180
C -1.170 -1.672 1.146
H 0.563 5.117 -1.413
H 1.815 3.984 -1.979
H 1.680 -0.483 2.048
O -0.135 3.467 -2.459
H 0.353 -1.780 -1.780

Rotational constants (GHz): 0.873, 0.255, 0.233

COc1ccc(CC=C=O)cc1, C10H10O2:

22
C10H10O2
C 0.061 -0.019 1.046
C -0.648 -1.002 0.372
H -1.278 -1.682 0.931
C 0.386 2.216 3.765
H -1.399 -1.199 -3.651
H -0.727 -0.629 2.928
C -0.323 -1.317 -3.787
H 1.577 1.387 -1.662
O 0.394 -0.316 -3.093
H -1.139 -1.919 -1.502
H -1.342 1.926 2.718
H -0.024 -2.315 -3.461
H 1.416 1.630 0.795
C 0.237 -0.276 -1.743
C 0.863 0.847 0.294
O 1.097 2.851 4.433
C -0.403 1.484 3.013
H 0.955 -0.158 2.984
C -0.571 -1.141 -1.016
H -0.075 -1.190 -4.836
C 0.955 0.723 -1.079
C -0.011 0.101 2.549

Rotational constants (GHz): 3.292, 0.375, 0.344

CP(C)C(=C=O)CC#N, C6H8NOP:

17
C6H8NOP
H -1.565 0.945 -2.170
O 2.722 0.536 0.469
H 0.502 -0.377 2.984
C -1.041 1.018 -1.216
H 1.353 -1.875 -1.660
C 1.643 0.158 0.685
P -0.520 -0.663 -0.698
H -0.622 -1.517 2.254
H -0.191 1.693 -1.324
H -1.731 1.423 -0.477
C -1.323 0.437 2.385
C -0.217 -0.507 2.178
H 0.378 -1.065 -2.888
C 0.426 -0.312 0.826
H 1.549 -0.131 -1.949
C 0.831 -0.951 -1.904
N -2.194 1.188 2.506

Rotational constants (GHz): 1.746, 1.091, 0.812

CP(C)C(=C=O)CC(F)F, C6H9F2OP:

19
C6H9F2OP
F 1.608 2.594 -0.089
P -0.600 -1.032 0.572
F 0.924 1.706 1.786
H -1.583 1.028 1.382
C 1.969 0.289 0.216
H -2.226 -2.600 -0.261
C 1.908 1.658 0.848
H 2.771 0.306 -0.522
H -2.791 -0.258 1.244
C -1.937 0.213 0.755
O -0.087 0.381 -2.697
C 0.660 -0.133 -0.395
H -0.660 -2.848 -1.039
H -1.723 -1.530 -1.577
H 2.246 -0.426 0.991
H 2.840 1.953 1.329
H -2.256 0.613 -0.209
C -1.372 -2.094 -0.711
C 0.307 0.180 -1.621

Rotational constants (GHz): 1.556, 0.837, 0.674

CP(C)C(=C=O)CF, C5H8FOP:

16
C5H8FOP
C 0.258 0.125 1.892
C -2.037 -0.250 0.332
H 1.971 -0.138 -2.486
H 1.686 -1.661 -1.603
O -0.554 2.090 -1.646
P -0.319 -0.880 0.468
H 1.335 0.011 1.992
H 0.020 1.182 1.767
C -0.020 1.109 -1.330
H -2.504 -0.650 -0.566
F 2.834 -0.307 -0.680
C 1.747 -0.578 -1.516
C 0.489 -0.039 -0.934
H -2.596 -0.608 1.195
H -0.215 -0.243 2.803
H -2.094 0.839 0.313

Rotational constants (GHz): 1.905, 1.413, 1.003